Computed geometry (gas phase, Å, at the energy minimum)

20
C8H4F2N2O4
N 2.485 3.993 -0.269
H 0.873 3.130 -1.419
F -1.039 -3.954 -1.990
F -2.394 -4.471 -0.350
N -2.271 -0.290 0.142
C 0.671 0.955 0.702
O -0.502 -1.464 -0.548
C 1.473 2.141 0.444
H 3.798 4.016 1.409
C -1.038 -0.281 -0.208
C 1.495 3.070 -0.545
O 0.751 0.217 1.635
C 2.993 3.578 0.846
O -0.236 0.795 -0.328
C -1.547 -2.335 -0.385
H -0.438 -4.169 -0.115
H -3.607 -1.992 0.264
C -1.285 -3.767 -0.669
C -2.621 -1.635 0.033
O 2.440 2.462 1.351

Structure: O=C(Oc1ncc(C(F)F)o1)c1cnco1

31
C11H7ClN6O5S
H 0.448 -0.084 0.611
N -2.933 -3.511 -3.263
O -1.084 0.183 -1.657
H -3.275 -4.411 -3.549
H 0.584 4.027 -0.304
O 1.591 1.995 1.733
C -2.758 -1.409 -3.306
C -0.394 1.099 -0.920
C 2.121 3.147 2.189
C 0.828 2.035 0.600
N -0.386 2.350 -1.252
N -3.370 -2.408 -3.914
C -2.069 -3.258 -2.270
H -0.368 -4.318 -1.582
O -1.759 -4.168 -0.054
C -1.100 -1.129 -1.337
C -1.925 -1.876 -2.262
H -1.323 -3.355 0.229
Cl 3.695 5.532 3.847
N 0.322 0.824 0.197
C 0.394 2.973 -0.290
C -1.449 -4.321 -1.418
O -0.499 -1.604 -0.393
S 4.299 3.121 5.473
N 3.709 1.599 5.033
O 1.983 4.219 1.671
C 3.566 3.872 4.145
H -1.830 -5.295 -1.723
H -2.925 -0.393 -3.618
C 2.898 2.907 3.423
N 3.009 1.655 3.961

Structure: O=C(Oc1ncc(OC(=O)c2nnsc2Cl)[nH]1)c1cn[nH]c1CO